# Computed reaction thermochemistry (gas phase, 298.15 K, ±0.03 eV)

reaction	heat of reaction (eV)	Gibbs energy of reaction (eV)	log10 K
CC(=O)CC=C(O)CCN + C#N -> CC(O)(C#N)CC=C(O)CCN	-0.371	0.134	-2.3
CC(=O)CC=C(O)CCN + ClCl -> CC(=O)C(Cl)C=C(O)CCN + Cl	-1.156	-1.118	18.9
CC(=O)CC=C(O)CCN + Br -> CC(=O)CCC(O)(Br)CCN	-0.678	-0.172	2.9
CC(=O)CC=C(O)CCN + CN -> CN=C(C)CC=C(O)CCN + O	0.090	0.142	-2.4
CC(=O)CC=C(O)Cc1ccccc1 + BrBr -> CC(=O)CC(Br)C(O)(Br)Cc1ccccc1	-1.084	-0.562	9.5
CC(=O)CC=C(O)Cc1ccccc1 + [H][H] -> CC(O)CC=C(O)Cc1ccccc1	-0.584	-0.183	3.1
CC(=O)CC=C(O)Cc1ccccc1 + C#N -> CC(O)(C#N)CC=C(O)Cc1ccccc1	-0.449	0.067	-1.1
CC(=O)CC=C(O)Cc1ccccc1 + C -> CC(=O)CC=CO + CCc1ccccc1	0.361	0.236	-4.0